**Calculated effects of one substituent (isolated molecules, 298.15 K, from a machine-learned potential, ±0.02 eV)**

**Bond dissociation enthalpy**

substituent: molecule; product; bond dissociation enthalpy (eV)
- 2-thienyl: CC(=O)CCC(Br)c1cccs1; CC(=O)CC[CH]c1cccs1 + [Br]; 2.441
- 4-methoxyphenyl: COc1ccc(C(Br)CCC(C)=O)cc1; COc1ccc([CH]CCC(C)=O)cc1 + [Br]; 2.627
- mercapto: CC(=O)CCC(S)Br; CC(=O)CC[CH]S + [Br]; 2.787
- H: CC(=O)CCCBr; [CH2]CCC(C)=O + [Br]; 3.141
- aminomethyl: CC(=O)CCC(Br)CN; CC(=O)CC[CH]CN + [Br]; 3.172

- 4-chlorophenyl: CC(=O)CCCC(Cl)c1ccc(Cl)cc1; CC(=O)CCC[CH]c1ccc(Cl)cc1 + [Cl]; 3.159
- methylthio: CSC(Cl)CCCC(C)=O; CS[CH]CCCC(C)=O + [Cl]; 3.338
- hydroxy: CC(=O)CCCC(O)Cl; CC(=O)CCC[CH]O + [Cl]; 3.581
- H: CC(=O)CCCCCl; [CH2]CCCC(C)=O + [Cl]; 3.681
- methyl: CC(=O)CCCC(C)Cl; C[CH]CCCC(C)=O + [Cl]; 3.742

**Proton affinity**

substituent: molecule; product; proton affinity (eV)
- bromo: O=C(NCBr)OCS; O=C(NCBr)[OH+]CS; 7.702
- H: CNC(=O)OCS; CNC(=O)[OH+]CS; 7.803
- ethyl: CCCNC(=O)OCS; CCCNC(=O)[OH+]CS; 7.882
- isopropyl: CC(C)CNC(=O)OCS; CC(C)CNC(=O)[OH+]CS; 7.908
- hydroxy: O=C(NCO)OCS; O=C(NCO)[OH+]CS; 7.976